# Computed proton affinities (gas phase, 298.15 K, ±0.5 kcal/mol)

## O=C(CC(=O)c1ccncc1)c1ccccc1

| ion formed | atom | proton affinity (kcal/mol) |
| --- | --- | --- |
| O=C(CC(=O)c1cc[nH+]cc1)c1ccccc1 | N | 223.2 |
| O=C(CC(=[OH+])c1ccccc1)c1ccncc1 | O | 212.8 |
| O=C(CC(=[OH+])c1ccncc1)c1ccccc1 | O | 197.0 |

## O=C(CCO)CC(=O)C(F)F

| ion formed | atom | proton affinity (kcal/mol) |
| --- | --- | --- |
| O=C(CC(=[OH+])CCO)C(F)F | O | 202.5 |

## O=C(CCO)CC(=O)[N+](=O)[O-]

| ion formed | atom | proton affinity (kcal/mol) |
| --- | --- | --- |
| O=C(CC(=[OH+])CCO)[N+](=O)[O-] | O | 195.6 |

## O=C(CCO)CC(=O)c1ccc(C(F)(F)F)cc1

| ion formed | atom | proton affinity (kcal/mol) |
| --- | --- | --- |
| O=C(CCO)CC(=[OH+])c1ccc(C(F)(F)F)cc1 | O | 211.5 |

## O=C(CF)CC(=O)CF

| ion formed | atom | proton affinity (kcal/mol) |
| --- | --- | --- |
| O=C(CF)CC(=[OH+])CF | O | 195.5 |

## O=C(CO)CC(=O)C1CO1

| ion formed | atom | proton affinity (kcal/mol) |
| --- | --- | --- |
| O=C(CO)CC(=[OH+])C1CO1 | O | 200.1 |
| O=C(CC(=[OH+])CO)C1CO1 | O | 197.4 |
| O=C(CO)CC(=O)C1C[OH+]1 | O | 193.3 |

## O=C(CO)CC(=O)CF

| ion formed | atom | proton affinity (kcal/mol) |
| --- | --- | --- |
| O=C(CF)CC(=[OH+])CO | O | 195.5 |

## O=C(CO)CC(=O)OC(F)(F)F

| ion formed | atom | proton affinity (kcal/mol) |
| --- | --- | --- |
| O=C(CC(=[OH+])CO)OC(F)(F)F | O | 195.1 |
| O=C(CO)CC(=[OH+])OC(F)(F)F | O | 194.7 |
| O=C(C[OH2+])CC(=O)OC(F)(F)F | O | 186.5 |